# Tautomers, calculated (isolated molecules, 298.15 K, ±1.7 to 4 kJ/mol)

tautomer A	tautomer B	ΔH (A to B) (kJ/mol)	ΔG (A to B) (kJ/mol)	B at equilibrium (%)
CC(N)(C#N)CC(=O)O	CC(N)(C#N)C=C(O)O	88	89	<1
CC(=O)Nc1ncc(N)cn1	CC(=O)N=c1ncc(N)c[nH]1	52	52	<1
CC(=O)Nc1ncc(N)cn1	CC(O)=Nc1ncc(N)cn1	30	32	<1
CC(=O)Nc1ncc(N)cn1	C=C(O)N=c1ncc(N)c[nH]1	155	156	<1
CC(=O)Nc1ncc(N)cn1	C=C(O)Nc1ncc(N)cn1	77	78	<1
CNc1cc(CSc2cccc(Cl)c2)c(CCO)cn1	CN=c1cc(CSc2cccc(Cl)c2)c(CCO)c[nH]1	56	57	<1
CSN1CCC(F)CC1=O	CSN1CCC(F)C=C1O	69	70	<1